**Conformers, computed (gas phase, atoms numbered as in the SMILES, hydrogens last, machine-learned potential, ±0.1 kcal/mol)**

COC(=O)[C@H]1CC[C@@H]2C[C@H](OC)C[C@@H]21

conformer,shape,relative energy (kcal/mol)
1,C1-O2-C3-O4 -1°; O2-C3-C5-C6 176°; C9-C10-O11-C12 71°,0.00
2,C1-O2-C3-O4 -1°; O2-C3-C5-C6 171°; C9-C10-O11-C12 174°,0.05
3,C1-O2-C3-O4 1°; O2-C3-C5-C6 92°; C9-C10-O11-C12 174°,0.51
4,C1-O2-C3-O4 1°; O2-C3-C5-C6 101°; C9-C10-O11-C12 71°,0.57
5,C1-O2-C3-O4 0°; O2-C3-C5-C6 121°; C9-C10-O11-C12 172°,0.57

Oc1c[nH]c2cc(-c3ccccc3)ccc12

conformer,shape,relative energy (kcal/mol)
1,H17-O1-C2-C3 176°; C6-C7-C8-C9 -39°,0.00
2,H17-O1-C2-C3 -1°; C6-C7-C8-C9 -39°,0.18

CCO[C@]1(O)C[C@H](F)SO1

conformer,shape,relative energy (kcal/mol)
1,C1-C2-O3-C4 177°; C2-O3-C4-O5 -178°; O3-C4-O5-H16 47°,0.00
2,C1-C2-O3-C4 106°; C2-O3-C4-O5 -175°; O3-C4-O5-H16 47°,0.53
3,C1-C2-O3-C4 -177°; C2-O3-C4-O5 -60°; O3-C4-O5-H16 155°,1.09
4,C1-C2-O3-C4 -120°; C2-O3-C4-O5 -62°; O3-C4-O5-H16 157°,1.75
5,C1-C2-O3-C4 -166°; C2-O3-C4-O5 70°; O3-C4-O5-H16 51°,2.07

19
CCO[C@]1(O)C[C@H](F)SO1 conformer 1, 0.00 kcal/mol
C -0.71 -1.68 -2.19
C -0.12 -0.66 -1.26
O -0.45 -1.05 0.08
C 0.06 -0.27 1.09
O -0.33 -0.84 2.28
C -0.39 1.21 1.11
C 0.81 2.10 0.89
F 0.96 2.39 -0.46
S 2.16 1.12 1.52
O 1.49 -0.29 0.94
H -0.29 -2.66 -1.99
H -1.79 -1.74 -2.06
H -0.50 -1.41 -3.22
H -0.52 0.34 -1.46
H 0.97 -0.61 -1.36
H -0.14 -1.78 2.21
H -0.82 1.40 2.09
H -1.15 1.39 0.35
H 0.77 3.04 1.43

19
CCO[C@]1(O)C[C@H](F)SO1 conformer 2, 0.53 kcal/mol
C 0.04 -1.47 -2.15
C 0.86 -0.81 -1.07
O 0.59 0.60 -1.02
C -0.18 1.05 0.03
O -0.41 2.39 -0.17
C 0.43 0.87 1.44
C -0.51 0.05 2.30
F -0.10 -1.28 2.30
S -2.10 0.26 1.50
O -1.40 0.29 -0.01
H 0.24 -1.00 -3.11
H 0.31 -2.52 -2.23
H -1.02 -1.39 -1.93
H 0.65 -1.26 -0.10
H 1.92 -0.90 -1.27
H -0.69 2.49 -1.08
H 1.40 0.39 1.38
H 0.55 1.86 1.87
H -0.58 0.38 3.33

19
CCO[C@]1(O)C[C@H](F)SO1 conformer 3, 1.09 kcal/mol
C 1.54 -0.50 2.32
C 0.87 -1.07 1.10
O 0.56 0.04 0.25
C -0.12 -0.28 -0.90
O 0.62 -1.16 -1.67
C -0.49 1.03 -1.59
C -1.67 1.61 -0.84
F -1.25 2.43 0.19
S -2.55 0.16 -0.20
O -1.36 -0.94 -0.64
H 0.88 0.19 2.84
H 2.45 0.04 2.05
H 1.82 -1.30 3.01
H 1.53 -1.76 0.57
H -0.05 -1.59 1.36
H 0.01 -1.65 -2.22
H -0.78 0.81 -2.61
H 0.34 1.72 -1.58
H -2.34 2.20 -1.46

19
CCO[C@]1(O)C[C@H](F)SO1 conformer 4, 1.75 kcal/mol
C -1.48 -0.21 2.11
C -1.56 0.60 0.83
O -0.86 -0.10 -0.21
C 0.20 0.56 -0.76
O -0.25 1.73 -1.36
C 0.93 -0.41 -1.68
C 1.75 -1.32 -0.80
F 1.02 -2.42 -0.40
S 2.20 -0.29 0.61
O 1.17 0.98 0.21
H -0.45 -0.30 2.43
H -1.88 -1.21 1.95
H -2.06 0.28 2.89
H -2.59 0.71 0.49
H -1.13 1.59 0.96
H 0.50 2.33 -1.42
H 0.23 -0.98 -2.27
H 1.59 0.17 -2.33
H 2.66 -1.70 -1.27

CCO[C@]1(O)C[C@@H](F)SO1

conformer,shape,relative energy (kcal/mol)
1,C1-C2-O3-C4 -180°; C2-O3-C4-O5 -55°; O3-C4-O5-H16 -173°,0.00
2,C1-C2-O3-C4 108°; C2-O3-C4-O5 -53°; O3-C4-O5-H16 -176°,0.77
3,C1-C2-O3-C4 -168°; C2-O3-C4-O5 -168°; O3-C4-O5-H16 52°,1.56
4,C1-C2-O3-C4 109°; C2-O3-C4-O5 -170°; O3-C4-O5-H16 53°,1.96
5,C1-C2-O3-C4 -175°; C2-O3-C4-O5 61°; O3-C4-O5-H16 64°,2.41

19
CCO[C@]1(O)C[C@@H](F)SO1 conformer 1, 0.00 kcal/mol
C -1.50 -2.72 -0.49
C -1.47 -1.23 -0.24
O -0.08 -0.85 -0.20
C 0.15 0.47 0.02
O -0.54 1.23 -0.92
C 1.64 0.74 0.05
C 1.80 2.10 0.70
F 1.62 3.10 -0.26
S 0.47 2.16 1.92
O -0.30 0.79 1.36
H -0.98 -3.26 0.30
H -2.53 -3.07 -0.53
H -1.03 -2.95 -1.44
H -1.93 -0.98 0.71
H -1.97 -0.68 -1.03
H -0.29 2.15 -0.82
H 2.12 -0.02 0.66
H 2.06 0.75 -0.95
H 2.76 2.28 1.16

19
CCO[C@]1(O)C[C@@H](F)SO1 conformer 2, 0.77 kcal/mol
C 1.98 -1.77 -1.19
C 1.11 -0.60 -1.59
O -0.14 -0.64 -0.87
C -0.29 0.30 0.09
O 0.80 0.26 0.95
C -1.63 0.12 0.80
C -1.88 1.41 1.53
F -1.23 1.38 2.77
S -1.14 2.67 0.48
O -0.39 1.59 -0.55
H 2.90 -1.77 -1.79
H 1.46 -2.71 -1.36
H 2.25 -1.70 -0.14
H 0.84 -0.65 -2.65
H 1.61 0.35 -1.41
H 0.66 0.89 1.67
H -1.61 -0.72 1.49
H -2.39 -0.04 0.04
H -2.92 1.63 1.73

19
CCO[C@]1(O)C[C@@H](F)SO1 conformer 3, 1.56 kcal/mol
C -0.57 2.87 0.58
C -0.54 1.37 0.78
O 0.65 0.89 0.16
C 0.76 -0.48 -0.01
O 2.06 -0.75 -0.37
C -0.15 -1.09 -1.08
C -0.22 -2.58 -0.79
F 0.81 -3.25 -1.41
S -0.10 -2.68 1.00
O 0.41 -1.09 1.23
H -0.59 3.11 -0.48
H 0.31 3.33 1.03
H -1.46 3.28 1.06
H -1.42 0.90 0.33
H -0.53 1.11 1.84
H 2.62 -0.33 0.29
H 0.26 -0.91 -2.07
H -1.14 -0.66 -0.99
H -1.15 -3.04 -1.12

19
CCO[C@]1(O)C[C@@H](F)SO1 conformer 4, 1.96 kcal/mol
C 2.54 -1.13 0.21
C 1.07 -1.38 -0.04
O 0.28 -0.74 0.98
C -0.45 0.36 0.60
O -0.94 0.95 1.75
C -1.63 0.10 -0.33
C -1.97 1.41 -1.00
F -2.86 2.13 -0.24
S -0.39 2.24 -1.16
O 0.44 1.24 -0.09
H 2.82 -1.48 1.20
H 2.76 -0.07 0.14
H 3.14 -1.66 -0.52
H 0.84 -2.44 0.02
H 0.79 -1.01 -1.02
H -0.19 1.09 2.33
H -2.48 -0.28 0.23
H -1.33 -0.63 -1.08
H -2.42 1.29 -1.99

CC(=O)[C@H]1COC(=O)[C@@H]1[SiH3]

conformer,shape,relative energy (kcal/mol)
1,C1-C2-C4-C5 79°,0.00
2,C1-C2-C4-C5 169°,0.61
3,C1-C2-C4-C5 -82°,1.67

CNNc1c(NC)ncc2c(N)c(Cl)c(OC(F)(F)F)c(O)c12

conformer,shape,relative energy (kcal/mol)
1,C1-N2-N3-C4 70°; N2-N3-C4-C5 60°; C4-C5-N6-C7 -173°; C10-C11-N12-H34 42°; C13-C15-O16-C17 -97°,0.00
2,C1-N2-N3-C4 -69°; N2-N3-C4-C5 -59°; C4-C5-N6-C7 174°; C10-C11-N12-H34 -41°; C13-C15-O16-C17 -96°,0.36
3,C1-N2-N3-C4 -78°; N2-N3-C4-C5 -58°; C4-C5-N6-C7 173°; C10-C11-N12-H34 -167°; C13-C15-O16-C17 -93°,0.77
4,C1-N2-N3-C4 167°; N2-N3-C4-C5 -63°; C4-C5-N6-C7 174°; C10-C11-N12-H34 167°; C13-C15-O16-C17 -93°,0.91